Computed electron affinities of radicals (isolated molecules, 298.15 K, ±2 kJ/mol):

radical,anion,electron affinity (kJ/mol)
CN(C)C#Cc1cc([NH])sn1,CN(C)C#Cc1cc([NH-])sn1,209